**Computed enthalpies of homolysis (gas phase, 298.15 K, some bonds left out, machine-learned potential, ±1.9 kJ/mol)**

COC1(S)CCS1

bond	radicals formed	enthalpy of homolysis (kJ/mol)
C-S	CO[C]1CCS1 + [SH] (sulfanyl radical)	291.6
C-O	C[O] (methoxy radical) + S[C]1CCS1	339.8
S-H	COC1([S])CCS1 + [H] (hydrogen atom)	345.7
C-H	COC1(S)C[CH]S1 + [H] (hydrogen atom)	399.5
C-H	[CH2]OC1(S)CCS1 + [H] (hydrogen atom)	411.5
C-H	COC1(S)[CH]CS1 + [H] (hydrogen atom)	420.3

COC1C2CCNC21

bond	radicals formed	enthalpy of homolysis (kJ/mol)
N-H	COC1C2CC[N]C21 + [H] (hydrogen atom)	365.8
C-H	COC1C2C[CH]NC21 + [H] (hydrogen atom)	377.2
C-O	C[O] (methoxy radical) + [CH]1C2CCNC12	383.9
C-H	COC1C2[CH]CNC21 + [H] (hydrogen atom)	400.2
C-H	[CH2]OC1C2CCNC21 + [H] (hydrogen atom)	403.2
C-H	CO[C]1C2CCNC12 + [H] (hydrogen atom)	422.3
C-H	COC1[C]2NCCC21 + [H] (hydrogen atom)	430.9
C-H	COC1[C]2CCNC21 + [H] (hydrogen atom)	448.2

COC1CC(N)CCN1

bond	radicals formed	enthalpy of homolysis (kJ/mol)
C-O	[CH3] (methyl radical) + NC1CCNC([O])C1	348.9
C-O	C[O] (methoxy radical) + NC1C[CH]NCC1	352.6
C-N	COC1C[CH]CCN1 + [NH2] (amino radical)	365.0
C-H	COC1C[C](N)CCN1 + [H] (hydrogen atom)	384.2
C-H	COC1CC(N)C[CH]N1 + [H] (hydrogen atom)	392.4
C-H	CO[C]1CC(N)CCN1 + [H] (hydrogen atom)	392.5
C-H	[CH2]OC1CC(N)CCN1 + [H] (hydrogen atom)	400.7
N-H	COC1CC(N)CC[N]1 + [H] (hydrogen atom)	403.2
N-H	COC1CC([NH])CCN1 + [H] (hydrogen atom)	419.3
C-H	COC1CC(N)[CH]CN1 + [H] (hydrogen atom)	421.4
C-H	COC1[CH]C(N)CCN1 + [H] (hydrogen atom)	425.0

COC1CC(NN)CO1

bond	radicals formed	enthalpy of homolysis (kJ/mol)
N-N	COC1CC([NH])CO1 + [NH2] (amino radical)	273.3
C-N	COC1C[CH]CO1 + [NH]N	279.8
N-H	COC1CC([N]N)CO1 + [H] (hydrogen atom)	333.0
N-H	COC1CC(N[NH])CO1 + [H] (hydrogen atom)	335.7
C-O	[CH3] (methyl radical) + NNC1COC([O])C1	350.9
C-O	C[O] (methoxy radical) + NNC1C[CH]OC1	380.2
C-H	COC1C[C](NN)CO1 + [H] (hydrogen atom)	392.3
C-H	COC1CC(NN)[CH]O1 + [H] (hydrogen atom)	396.4
C-H	CO[C]1CC(NN)CO1 + [H] (hydrogen atom)	406.3
C-H	[CH2]OC1CC(NN)CO1 + [H] (hydrogen atom)	406.8
C-H	COC1[CH]C(NN)CO1 + [H] (hydrogen atom)	422.0

COC1CC1(C)Br

bond	radicals formed	enthalpy of homolysis (kJ/mol)
C-Br	COC1C[C]1C + [Br] (bromine atom)	320.6
C-O	C[O] (methoxy radical) + CC1(Br)[CH]C1	389.8
C-H	[CH2]OC1CC1(C)Br + [H] (hydrogen atom)	406.1
C-C	COC1C[C]1Br + [CH3] (methyl radical)	409.3
C-H	[CH2]C1(Br)CC1OC + [H] (hydrogen atom)	415.6
C-H	CO[C]1CC1(C)Br + [H] (hydrogen atom)	425.8
C-H	COC1[CH]C1(C)Br + [H] (hydrogen atom)	453.1

COC1CC1(F)Cl

bond	radicals formed	enthalpy of homolysis (kJ/mol)
C-Cl	COC1C[C]1F + [Cl] (chlorine atom)	381.1
C-O	C[O] (methoxy radical) + FC1(Cl)[CH]C1	390.6
C-H	[CH2]OC1CC1(F)Cl + [H] (hydrogen atom)	409.0
C-H	CO[C]1CC1(F)Cl + [H] (hydrogen atom)	425.6
C-H	COC1[CH]C1(F)Cl + [H] (hydrogen atom)	456.5
C-F	COC1C[C]1Cl + [F] (fluorine atom)	486.2